**Reaction thermochemistry (calculated, isolated molecules, 298.15 K, ±0.5 kcal/mol)**

| reaction | type | ΔH (kcal/mol) |
| --- | --- | --- |
| N#Cc1nc(Br)cs1 + ClCl ⇌ N#Cc1nc(Br)c(Cl)s1 + Cl | chlorination of the aromatic ring | -23.1 |
| C#CCNCC=C + [H][H] ⇌ C=CCNCC=C | hydrogenation of the C#C bond to C=C | -40.7 |